Enthalpies of isomers, calculated (isolated molecules, 298.15 K)

**C9H12 (±0.018 eV)**

isomer	ΔH relative to the lowest isomer listed (eV)
CCc1cccc(C)c1	0.000
CCc1ccc(C)cc1	0.006
CCc1ccccc1C	0.018
isopropylbenzene (CC(C)c1ccccc1)	0.060
CCCc1ccccc1	0.096
C#C/C=C\C1CCCC1	2.414
C=CCC#CCC1CC1	3.368
C#CCCCCCC#C	3.661

**C18H23FN2O2 (±0.04 eV)**

isomer	ΔH relative to the lowest isomer listed (eV)
N[C@@H](C[C@H](O)C1CCCCC1)Oc1cnc2c(F)cccc2c1	0.000
CC(C)(C)c1ccc(Oc2ccnc([C@@H](F)NCCO)c2)cc1	0.433
Cc1cc([C@@](C)(O)[C@@H]2CC[C@H](C)C2)c2c(c1)cc(F)n2/C=N\O	1.882
C#C[C@@H]1CCC[C@@](F)(CNc2ccccc2OCC)[C@@H]1/C=N/O	3.502
C#C[C@@H]1O[C@@H](Cc2ccccc2)C[C@@H]2CC[C@H](NO)N[C@@H](F)[C@@H]21	3.651

**C7H14N2O2 (±0.009 eV)**

isomer	ΔH relative to the lowest isomer listed (eV)
ON[C@@H]1N[C@@H]2CC[C@@H]2C[C@@H]1O	0.000
ON[C@@H]1N[C@@H]2CC[C@H]2C[C@H]1O	0.223
ON[C@@H]1N[C@@H]2CC[C@H]2C[C@@H]1O	0.259
ON[C@@H]1N[C@H]2CC[C@@H]2C[C@@H]1O	0.321